Distorted molecules: calculated positions (bohr), displacements from the relaxed shape (bohr), forces (hartree/bohr, ±0.00018) and work on the way back, half of force times distance (hartree); atoms in the order of the SMILES, hydrogens last

CC(=N)OCCl

atom  x (bohr)  y (bohr)  z (bohr)  dx (bohr)  dy (bohr)  dz (bohr)  Fx (hartree/bohr)  Fy (hartree/bohr)  Fz (hartree/bohr)  work (hartree)
C1    -3.368    -0.137    0.377     0.030      0.024      0.059      -0.0147            -0.0177            -0.0231            0.0011
C2    -0.581    -0.736    0.029     0.043      -0.090     -0.058     -0.0183            0.1050             0.0198             0.0057
N3    0.611     -2.704    0.111     0.048      0.024      0.001      0.0050             -0.0728            0.0023             0.0008
O4    0.788     1.583     -0.047    0.140      0.025      0.128      -0.0418            -0.0253            -0.0142            0.0042
C5    3.370     1.229     -0.273    0.074      -0.048     0.109      -0.0048            0.0199             -0.0260            0.0021
Cl6   4.636     4.325     -0.555    0.056      -0.016     0.065      0.0044             -0.0058            0.0053             -0.0003
H7    -4.485    -1.922    0.559     -0.064     0.003      0.020      0.0127             0.0124             0.0047             0.0003
H8    -3.778    1.112     1.981     -0.023     0.061      0.042      0.0067             -0.0036            -0.0069            0.0003
H9    -4.150    0.691     -1.402    -0.079     -0.132     -0.044     0.0102             0.0010             0.0157             0.0008
H10   -0.742    -4.086    0.401     -0.079     0.097      0.077      0.0171             0.0004             -0.0053            0.0009
H11   3.928     0.208     -1.952    0.142      -0.017     0.118      -0.0024            -0.0018            -0.0040            0.0004
H12   3.932     0.248     1.325     -0.130     -0.118     0.039      0.0259             -0.0117            0.0320             0.0004

Sum of the work: 0.0165 hartree. Energy above the relaxed shape: 0.0166 hartree

CC(C)(C)C/N=C\N

atom  x (bohr)  y (bohr)  z (bohr)  dx (bohr)  dy (bohr)  dz (bohr)  Fx (hartree/bohr)  Fy (hartree/bohr)  Fz (hartree/bohr)  work (hartree)
C1    -0.096    1.849     3.089     0.090      -0.054     -0.107     -0.0528            0.0394             0.0643             0.0069
C2    -1.315    0.064     1.348     -0.075     0.095      0.008      0.0194             -0.0671            -0.0370            0.0041
C3    -1.875    -2.505    2.707     -0.024     -0.020     -0.018     -0.0133            -0.0024            0.0102             -0.0001
C4    -3.760    0.953     0.013     -0.135     -0.051     -0.080     0.0663             0.1131             0.0673             0.0101
C5    0.864     -0.603    -0.807    0.128      0.001      -0.117     -0.0430            0.0086             0.0445             0.0054
N6    1.494     1.662     -2.151    0.069      0.020      -0.040     -0.1620            0.0195             0.1764             0.0089
C7    2.828     1.534     -3.823    -0.235     0.180      0.024      0.2047             -0.0753            -0.1857            0.0331
N8    4.194     -0.821    -4.543    -0.007     0.046      0.046      0.0114             0.0221             -0.0255            0.0001
H9    0.254     3.627     2.155     -0.060     -0.015     -0.060     0.0065             0.0055             -0.0020            0.0002
H10   -1.583    2.370     4.777     -0.002     0.026      0.128      0.0304             -0.0097            -0.0390            0.0027
H11   1.521     1.253     4.195     0.017      0.077      0.064      0.0066             -0.0087            -0.0096            0.0006
H12   -2.651    -4.108    1.386     -0.053     -0.206     -0.040     0.0149             0.0330             0.0260             0.0043
H13   -0.165    -3.150    3.748     0.005      0.115      0.120      -0.0082            -0.0014            -0.0122            0.0008
H14   -3.264    -2.083    4.310     0.000      0.073      0.122      0.0114             -0.0098            -0.0247            0.0019
H15   -4.408    -0.347    -1.126    0.013      0.025      0.097      -0.0371            -0.0688            -0.0598            0.0040
H16   -5.166    1.561     1.489     -0.111     0.133      -0.027     0.0114             -0.0062            -0.0177            0.0008
H17   -3.058    2.705     -1.113    0.143      -0.019     -0.160     -0.0226            -0.0268            0.0152             0.0026
H18   0.041     -2.085    -1.979    0.060      -0.026     -0.013     0.0037             0.0016             -0.0073            -0.0001
H19   2.506     -1.380    0.210     0.098      0.039      -0.031     -0.0028            0.0029             -0.0026            0.0000
H20   3.673     2.954     -4.975    0.063      -0.031     -0.011     -0.0082            0.0220             -0.0074            0.0006
H21   4.211     -2.344    -3.429    0.040      -0.015     -0.049     -0.0046            -0.0002            0.0065             0.0002
H22   5.811     -0.781    -5.699    0.030      -0.062     -0.073     -0.0322            0.0087             0.0201             0.0015

Sum of the work: 0.0884 hartree. Energy above the relaxed shape: 0.0874 hartree